Proton affinities of CC(C)(C)c1nccc(OC(F)(F)F)n1 (computed, isolated molecules, 298.15 K, ±0.03 eV)

ion formed	atom	proton affinity (eV)
CC(C)(C)c1nc(OC(F)(F)F)cc[nH+]1	N	9.529
CC(C)(C)c1nccc(OC(F)(F)F)[nH+]1	N	9.226
CC(C)(C)c1nccc([OH+]C(F)(F)F)n1	O	7.049